**Bond lengths and angles (computed, isolated molecules, atoms numbered as in the SMILES, hydrogens last)**

**N#C[C@]1(CO[C@H]2CC[C@@H]3CCC[C@@H]3C2)CCCC[C@H]1B(O)O**

| bond | length (Å) |
| --- | --- |
| N1#C2 | 1.158 |
| C2-C3 | 1.471 |
| C3-C4 | 1.532 |
| C4-O5 | 1.403 |
| O5-C6 | 1.431 |
| C6-C7 | 1.530 |
| C7-C8 | 1.530 |
| C8-C9 | 1.527 |
| C9-C10 | 1.534 |
| C10-C11 | 1.527 |
| C11-C12 | 1.530 |
| C12-C13 | 1.545 |
| C13-C14 | 1.528 |
| C3-C15 | 1.540 |
| C15-C16 | 1.522 |
| C16-C17 | 1.523 |
| C17-C18 | 1.524 |
| C18-C19 | 1.535 |
| C19-B20 | 1.593 |
| B20-O21 | 1.362 |
| B20-O22 | 1.362 |
| C19-C3 | 1.557 |
| C14-C6 | 1.523 |
| C13-C9 | 1.558 |

| angle | value (degrees) |
| --- | --- |
| N1-C2-C3 | 175.8 |
| C2-C3-C4 | 107.1 |
| C2-C3-C15 | 108.0 |
| C2-C3-C19 | 108.1 |
| C4-C3-C15 | 112.0 |
| C4-C3-C19 | 110.4 |
| C15-C3-C19 | 111.0 |
| C3-C4-O5 | 108.3 |
| C4-O5-C6 | 114.0 |
| O5-C6-C7 | 106.2 |
| O5-C6-C14 | 111.4 |
| C7-C6-C14 | 110.3 |
| C6-C7-C8 | 112.7 |
| C7-C8-C9 | 112.6 |

**COCOC(=O)OCC(=O)O**

| bond | length (Å) |
| --- | --- |
| C1-O2 | 1.420 |
| O2-C3 | 1.373 |
| C3-O4 | 1.438 |
| O4-C5 | 1.333 |
| C5=O6 | 1.199 |
| C5-O7 | 1.341 |
| O7-C8 | 1.413 |
| C8-C9 | 1.512 |
| C9=O10 | 1.197 |
| C9-O11 | 1.345 |

| angle | value (degrees) |
| --- | --- |
| C1-O2-C3 | 113.1 |
| O2-C3-O4 | 111.8 |
| C3-O4-C5 | 114.6 |
| O4-C5-O6 | 127.1 |
| O4-C5-O7 | 107.5 |
| O6-C5-O7 | 125.3 |
| C5-O7-C8 | 113.3 |
| O7-C8-C9 | 110.9 |
| C8-C9-O10 | 125.7 |
| C8-C9-O11 | 109.9 |
| O10-C9-O11 | 124.4 |

**C#C[C@H](Cl)CCC=O**

| bond | length (Å) |
| --- | --- |
| C1#C2 | 1.204 |
| C2-C3 | 1.454 |
| C3-Cl4 | 1.806 |
| C3-C5 | 1.525 |
| C5-C6 | 1.518 |
| C6-C7 | 1.502 |
| C7=O8 | 1.208 |

| angle | value (degrees) |
| --- | --- |
| C1-C2-C3 | 178.0 |
| C2-C3-Cl4 | 109.1 |
| C2-C3-C5 | 111.5 |
| Cl4-C3-C5 | 110.3 |
| C3-C5-C6 | 113.9 |
| C5-C6-C7 | 114.2 |
| C6-C7-O8 | 124.3 |

**NS(=O)(=O)[C@H]1CC[C@H]2CCS[C@H]21**

| bond | length (Å) |
| --- | --- |
| N1-S2 | 1.627 |
| S2=O3 | 1.428 |
| S2=O4 | 1.429 |
| S2-C5 | 1.795 |
| C5-C6 | 1.539 |
| C6-C7 | 1.523 |
| C7-C8 | 1.530 |
| C8-C9 | 1.529 |
| C9-C10 | 1.522 |
| C10-S11 | 1.811 |
| S11-C12 | 1.823 |
| C12-C5 | 1.554 |
| C12-C8 | 1.562 |

| angle | value (degrees) |
| --- | --- |
| N1-S2-O3 | 105.9 |
| N1-S2-O4 | 107.2 |
| N1-S2-C5 | 108.2 |
| O3-S2-O4 | 121.0 |
| O3-S2-C5 | 105.6 |
| O4-S2-C5 | 108.3 |
| S2-C5-C6 | 108.1 |
| S2-C5-C12 | 118.7 |
| C6-C5-C12 | 104.1 |
| C5-C6-C7 | 103.9 |
| C6-C7-C8 | 104.1 |
| C7-C8-C9 | 114.6 |
| C7-C8-C12 | 105.0 |
| C9-C8-C12 | 109.7 |

**NS(=O)(=O)[C@H]1CC[C@H]2CCS[C@@H]21**

| bond | length (Å) |
| --- | --- |
| N1-S2 | 1.641 |
| S2=O3 | 1.431 |
| S2=O4 | 1.429 |
| S2-C5 | 1.771 |
| C5-C6 | 1.561 |
| C6-C7 | 1.552 |
| C7-C8 | 1.521 |
| C8-C9 | 1.513 |
| C9-C10 | 1.539 |
| C10-S11 | 1.848 |
| S11-C12 | 1.804 |
| C12-C5 | 1.518 |
| C12-C8 | 1.519 |

| angle | value (degrees) |
| --- | --- |
| N1-S2-O3 | 108.4 |
| N1-S2-O4 | 107.5 |
| N1-S2-C5 | 102.4 |
| O3-S2-O4 | 121.3 |
| O3-S2-C5 | 107.8 |
| O4-S2-C5 | 107.9 |
| S2-C5-C6 | 111.0 |
| S2-C5-C12 | 113.7 |
| C6-C5-C12 | 103.3 |
| C5-C6-C7 | 105.8 |
| C6-C7-C8 | 102.6 |
| C7-C8-C9 | 125.2 |
| C7-C8-C12 | 101.4 |
| C9-C8-C12 | 104.7 |

**CN(C)[C@H](Oc1nn[nH]c1[N+](=O)[O-])n1nnc(CO)n1**

| bond | length (Å) |
| --- | --- |
| C1-N2 | 1.455 |
| N2-C3 | 1.458 |
| N2-C4 | 1.408 |
| C4-O5 | 1.409 |
| O5-C6 | 1.332 |
| C6:N7 | 1.348 |
| N7:N8 | 1.316 |
| N8:N9 | 1.322 |
| N9:C10 | 1.350 |
| C10-N11 | 1.419 |
| N11=O12 | 1.229 |
| N11-O13 | 1.218 |
| C4-N14 | 1.485 |
| N14:N15 | 1.319 |
| N15:N16 | 1.309 |
| N16:C17 | 1.352 |
| C17-C18 | 1.491 |
| C18-O19 | 1.413 |
| C17:N20 | 1.326 |
| C10:C6 | 1.376 |
| N20:N14 | 1.327 |

| angle | value (degrees) |
| --- | --- |
| C1-N2-C3 | 112.2 |
| C1-N2-C4 | 112.3 |
| C3-N2-C4 | 114.9 |
| N2-C4-O5 | 107.4 |
| N2-C4-N14 | 115.0 |
| O5-C4-N14 | 107.3 |
| C4-O5-C6 | 115.8 |
| O5-C6-N7 | 124.5 |
| O5-C6-C10 | 127.2 |
| N7-C6-C10 | 108.3 |
| C6-N7-N8 | 108.8 |
| N7-N8-N9 | 107.7 |
| N8-N9-C10 | 111.1 |
| N9-C10-N11 | 121.8 |